# Isomers of C6H11NO2 (calculated, gas phase, 298.15 K, ±0.19 kcal/mol)

isomer: relative enthalpy (kcal/mol)
- CCOC(=O)/C=C\CN: 2.1
- CCOC(=O)/C=C/CN: 0.0